Enthalpies of homolysis, computed (isolated molecules, 298.15 K, ±0.4 kcal/mol):

O=C(O)CP(=O)(O)O

bond: radicals formed | enthalpy of homolysis (kcal/mol)
- O-P: O=C(O)C[P](=O)O + [OH] (hydroxyl radical) | 123.2
- O-H: [O]P(=O)(O)CC(=O)O + [H] (hydrogen atom) | 116.1
- O-H: [O]C(=O)CP(=O)(O)O + [H] (hydrogen atom) | 112.6
- C-O: O=[C]CP(=O)(O)O + [OH] (hydroxyl radical) | 111.4
- C-H: O=C(O)[CH]P(=O)(O)O + [H] (hydrogen atom) | 97.8
- C-C: O=[C]O + [CH2]P(=O)(O)O | 93.3
- C-P: [CH2]C(=O)O + O=[P](O)O | 88.7

CC(C#N)C(N)=O

- N-H: CC(C#N)C([NH])=O + [H] (hydrogen atom) | 114.9
- C-C: C[CH]C(N)=O + [C]#N | 112.8
- C-H: [CH2]C(C#N)C(N)=O + [H] (hydrogen atom) | 103.3
- C-N: CC([C]=O)C#N + [NH2] (amino radical) | 102.5
- C-H: C[C](C#N)C(N)=O + [H] (hydrogen atom) | 86.9
- C-C: [CH3] (methyl radical) + N#C[CH]C(N)=O | 80.9
- C-C: C[CH]C#N + N[C]=O | 77.8